# Acidities of Cc1ccc(CC(=O)CC(N)=O)cc1 (calculated, isolated molecules, 298.15 K, machine-learned potential, ±2 kJ/mol)

ion formed: atom, deprotonation enthalpy (kJ/mol)
- Cc1ccc(CC(=O)[CH-]C(N)=O)cc1: C, 1413
- Cc1ccc([CH-]C(=O)CC(N)=O)cc1: C, 1441
- Cc1ccc(CC(=O)CC([NH-])=O)cc1: N, 1472